Enthalpies of isomers, calculated (gas phase, 298.15 K):

C12H13N (±1 kJ/mol)

isomer	ΔH relative to the lowest isomer listed (kJ/mol)
C#CCC/C(=N\C)c1ccccc1	0.0
C#CCC/C(=N/C)c1ccccc1	0.1

C11H25NSi (±1 kJ/mol)

isomer	ΔH relative to the lowest isomer listed (kJ/mol)
CN(C)[C@H]1CCC[C@@H]([Si](C)(C)C)C1	0.0
CN(C)[C@H]1CCC[C@H]([Si](C)(C)C)C1	0.6

C9H15NSi (±0.9 kJ/mol)

isomer	ΔH relative to the lowest isomer listed (kJ/mol)
C[Si](C)(C)/C=C/C=C/CC#N	0.0
C[Si](C)(C)/C=C\C=C\CC#N	1.1
C[Si](C)(C)/C=C/C=C\CC#N	4.1
C[Si](C)(C)/C=C\C=C/CC#N	12.7

C9H18N6O2S (±1.2 kJ/mol)

isomer	ΔH relative to the lowest isomer listed (kJ/mol)
CSC[C@H]([C@@H]1NC[C@](O)(CCO)N1)n1ncnn1	0.0
CSC[C@H]([C@H]1NC[C@@](O)(CCO)N1)n1ncnn1	1.3
CSC[C@H]([C@@H]1NC[C@@](O)(CCO)N1)n1ncnn1	5.7
CSC[C@H]([C@H]1NC[C@](O)(CCO)N1)n1ncnn1	10.7

C12H12N4O6 (±4 kJ/mol)

isomer	ΔH relative to the lowest isomer listed (kJ/mol)
CC(=O)Nc1cnc(OC(=O)c2nc(O)co2)cc1OCN	0.0
NNc1cc([N+](=O)[O-])ccc1NCOc1occc1C(=O)O	348.0
C[C@H]1Cc2oc(/C=N\O)nc2[C@H](Oc2ccoc2[N+](=O)[O-])N1	532.8

C14H17NOSi (±1.1 kJ/mol)

isomer	ΔH relative to the lowest isomer listed (kJ/mol)
C[Si](C)(C)/C=C/[C@H](C=O)c1ccc(C#N)cc1	0.0
C[Si](C)(C)/C=C\[C@H](C=O)c1ccc(C#N)cc1	6.1

C13H19NO3S2 (±1.2 kJ/mol)

isomer	ΔH relative to the lowest isomer listed (kJ/mol)
C#C[C@H]1CSC[C@H](NS(=O)(=O)[C@H]2CC[C@@H]3O[C@@H]3C2)C1	0.0
C#C[C@H]1CSC[C@H](NS(=O)(=O)[C@@H]2CC[C@@H]3O[C@H]3C2)C1	165.1

C13H11NO4 (±1.2 kJ/mol)

isomer	ΔH relative to the lowest isomer listed (kJ/mol)
C#CCCC(=O)/C=C(\O)c1ccc([N+](=O)[O-])cc1	0.0
C#CCCC(=O)/C=C(/O)c1ccc([N+](=O)[O-])cc1	54.8